Electron affinities of radicals (calculated, gas phase, 298.15 K, ±0.02 eV)

| radical | anion | electron affinity (eV) |
| --- | --- | --- |
| [CH2]C(=O)NC1CN(C(C)=O)CCO1 | [CH2-]C(=O)NC1CN(C(C)=O)CCO1 | 2.052 |
| CC(=O)[N]C1CN(C(C)=O)CCO1 | CC(=O)[N-]C1CN(C(C)=O)CCO1 | 3.359 |
| [CH2]C(=O)N1CCOC(NC(C)=O)C1 | [CH2-]C(=O)N1CCOC(NC(C)=O)C1 | 2.001 |
| [CH2]C(=O)NC1CN(C(C)C)CCO1 | [CH2-]C(=O)NC1CN(C(C)C)CCO1 | 1.667 |
| CC(=O)[N]C1CN(C(C)C)CCO1 | CC(=O)[N-]C1CN(C(C)C)CCO1 | 2.983 |
| [CH2]C(=O)NC1CN(C(N)=O)CCO1 | [CH2-]C(=O)NC1CN(C(N)=O)CCO1 | 2.222 |
| CC(=O)[N]C1CN(C(N)=O)CCO1 | CC(=O)[N-]C1CN(C(N)=O)CCO1 | 3.491 |
| CC(=O)NC1CN(C([NH])=O)CCO1 | CC(=O)NC1CN(C([NH-])=O)CCO1 | 3.082 |
| [CH2]C(=O)NC1CN(C)CCO1 | [CH2-]C(=O)NC1CN(C)CCO1 | 1.713 |
| CC(=O)[N]C1CN(C)CCO1 | CC(=O)[N-]C1CN(C)CCO1 | 2.909 |
| [CH2]C(=O)NC1CN(CO)CCO1 | [CH2-]C(=O)NC1CN(CO)CCO1 | 1.768 |
| CC(=O)[N]C1CN(CO)CCO1 | CC(=O)[N-]C1CN(CO)CCO1 | 3.106 |
| CC(=O)NC1CN(C[O])CCO1 | CC(=O)NC1CN(C[O-])CCO1 | 2.589 |
| [CH2]C(=O)NC1CN(Cc2ccccc2)CCO1 | [CH2-]C(=O)NC1CN(Cc2ccccc2)CCO1 | 1.629 |
| CC(=O)[N]C1CN(Cc2ccccc2)CCO1 | CC(=O)[N-]C1CN(Cc2ccccc2)CCO1 | 2.960 |
| [CH2]C(=O)NC1CN(Cl)CCO1 | [CH2-]C(=O)NC1CN(Cl)CCO1 | 1.874 |
| CC(=O)[N]C1CN(Cl)CCO1 | CC(=O)[N-]C1CN(Cl)CCO1 | 3.166 |
| [CH2]C(=O)NC1CN(N)CCO1 | [CH2-]C(=O)NC1CN(N)CCO1 | 1.735 |
| CC(=O)[N]C1CN(N)CCO1 | CC(=O)[N-]C1CN(N)CCO1 | 3.039 |
| CC(=O)NC1CN([NH])CCO1 | CC(=O)NC1CN([NH-])CCO1 | 0.699 |